# Isomers, computed (isolated molecules, 298.15 K)

## C13H15NO4 (±1.2 kJ/mol)

| isomer | ΔH relative to the lowest isomer listed (kJ/mol) |
| --- | --- |
| CC(=O)O[C@H]1CC[C@@H](c2ccc([N+](=O)[O-])cc2)C1 | 0.0 |
| CC(=O)O[C@H]1CC[C@H](c2ccc([N+](=O)[O-])cc2)C1 | 2.5 |

## C10H16 (±1.9 kJ/mol)

| isomer | ΔH relative to the lowest isomer listed (kJ/mol) |
| --- | --- |
| CC(C)(C)C1C=CCC=C1 | 0.0 |
| CC(C)[C@@H]1C=C[C@H](C)C=C1 | 1.0 |
| C=C(C)[C@H]1CCC=C[C@@H]1C | 5.8 |
| C=CC[C@H]1C=CCC[C@@H]1C | 18.6 |
| C=C[C@H]1CCC=C[C@@H]1CC | 20.1 |
| C=C[C@H]1C=CCC[C@@H]1CC | 20.5 |
| C1=CC[C@H](C2CCC2)CC1 | 37.8 |
| C1=C[C@H](C2CCC2)CCC1 | 39.8 |
| C[C@H]1CCC=C[C@@H]1C1CC1 | 42.6 |
| C=C(C)C1=C[C@H]1C(C)(C)C | 178.1 |
| CC(C)(C)C1=C[C@H]1C1CC1 | 231.2 |
| CC(C)C1=C[C@H]1C1CCC1 | 233.0 |

## C11H14O (±2 kJ/mol)

| isomer | ΔH relative to the lowest isomer listed (kJ/mol) |
| --- | --- |
| CC(=O)[C@H](C)Cc1ccccc1 | 0.0 |
| CC(=O)CCCc1ccccc1 | 3.6 |
| Cc1ccc([C@H]2CC[C@@H]2O)cc1 | 79.1 |
| C=C[C@H](COC)c1ccccc1 | 133.9 |

## C5H12N2O (±0.8 kJ/mol)

| isomer | ΔH relative to the lowest isomer listed (kJ/mol) |
| --- | --- |
| CN(C)/C=C(\O)CN | 0.0 |
| CN(C)/C=C(/O)CN | 12.7 |